# Computed isomers (isolated molecules, 298.15 K)

## C13H16ClOP (±0.3 kcal/mol)

isomer	ΔH relative to the lowest isomer listed (kcal/mol)
C=C(CO/C=C/P(C)C)c1ccc(Cl)cc1	0.0
C=C(CO/C=C\P(C)C)c1ccc(Cl)cc1	1.7

## C10H20N2 (±0.5 kcal/mol)

isomer	ΔH relative to the lowest isomer listed (kcal/mol)
C1CCN[C@H]2CNCC[C@H]2CC1	0.0
C1CC[C@H]2CCNCN[C@@H]2CC1	1.9
C1CNCC[C@H]2NCCC[C@H]2C1	2.8
C1CC[C@H]2CNCCC[C@@H]2NC1	3.1
CCN1CCNC[C@H]2CCC[C@H]21	5.4
CC(C)(C)[C@H]1N[C@@H]2CCN[C@@]21C	8.0
C=C[C@H]1CCCC[C@H](NC)CN1	20.8
CN(C)C1CCN(C2CC2)CC1	26.4

## C13H18BrClN4O (±0.3 kcal/mol)

isomer	ΔH relative to the lowest isomer listed (kcal/mol)
NC(=O)c1ncncc1C[C@H]1CC[C@H](Cl)C[C@H](Br)NC1	0.0
NC(=O)c1ncncc1C[C@H]1CC[C@@H](Cl)C[C@@H](Br)NC1	0.5
NC(=O)c1ncncc1C[C@H]1CC[C@@H](Cl)C[C@H](Br)NC1	1.1
NC(=O)c1ncncc1C[C@H]1CC[C@H](Cl)C[C@@H](Br)NC1	6.4

## C16H31NOSSi (±0.9 kcal/mol)

isomer	ΔH relative to the lowest isomer listed (kcal/mol)
CC(=O)N(C)[C@H]1SCC[C@@H]2CCC[C@@H]([Si](C)(C)C)C[C@H]21	0.0
C#C[C@H]1CS[C@H](C(C)(C)C)NC[C@H](OC)[C@H]1[Si](C)(C)C	64.7

## C7H6F3NO2 (±0.2 kcal/mol)

isomer	ΔH relative to the lowest isomer listed (kcal/mol)
CC#C[C@H]1NC(=O)[C@@H]1OC(F)(F)F	0.0
CC#C[C@H]1NC(=O)[C@H]1OC(F)(F)F	0.8

## C9H15N (±0.5 kcal/mol)

isomer	ΔH relative to the lowest isomer listed (kcal/mol)
C=C(C)[C@H]1N[C@H]1C1CCC1	0.0
C=CC[C@H]1N[C@@H]1C1CCC1	3.4
C=CC[C@H]1C[N@]1C1CCC1	7.3
C1CC([C@H]2N[C@@H]2C2CC2)C1	9.6

## C9H18N2O2 (±0.6 kcal/mol)

isomer	ΔH relative to the lowest isomer listed (kcal/mol)
CC(=O)NCC(=O)N(C)CC(C)C	0.0
C=C[C@H](OC(=O)CN(C)C)N(C)C	50.4

## C13H20F2N4O2 (±0.9 kcal/mol)

isomer	ΔH relative to the lowest isomer listed (kcal/mol)
CCC(F)(F)OCC[C@]1(CCO)CCNc2nnncc21	0.0
CC(C)(C)ON[C@H]1C[C@@H](N)[C@@H]1Oc1cc(C(F)F)cnn1	47.2
C[C@H]1C[C@]1(OCc1cnnc(NOC(C)(C)C)n1)C(F)F	53.5